# Computed geometry (isolated molecules, Å, at the energy minimum)

24
C7H10F3NO2S
O -0.4564 -0.9516 2.2185
H -2.0831 0.8635 0.2037
C -1.2199 0.2178 0.3315
C 0.2176 2.2224 0.9029
O -2.2897 0.1895 2.3991
H 2.1769 0.7496 -0.2490
H 1.5072 -0.2592 1.0324
C 1.3240 0.1325 0.0322
C -1.3311 -1.0082 -0.5735
H -2.1840 -1.6092 -0.2580
H 2.0573 -1.6851 -0.8425
N -1.3226 -0.2108 1.7737
C 0.0644 0.9942 0.0338
H -1.5624 -0.6280 -1.5703
C 1.1843 -1.0423 -0.9340
H 2.2732 0.1249 -2.7069
F -0.8809 2.9860 0.8623
F 1.2406 2.9759 0.4839
H -0.0781 1.3825 -0.9784
F 0.4449 1.9221 2.1850
S 1.0950 -0.5079 -2.6815
H -0.1939 -2.6434 -1.3756
H 0.0838 -2.3521 0.3357
C -0.0671 -1.8629 -0.6251

Structure: O=[N+]([O-])[C@@H]1CC[C@@H](S)C[C@@H]1C(F)(F)F